**Calculated heats of reaction (isolated molecules, 298.15 K, ±4 kJ/mol)**

{"reaction": "NC(=O)c1occ([N+](=O)[O-])c1COC1CCCS(=O)C1 + O ⇌ NC(=O)c1occ([N+](=O)[O-])c1COC1CCCSC1 + OO", "heat_of_reaction_kj_per_mol": 225, "delta_g_kj_per_mol": 215, "log10_k": -37.7}
{"reaction": "NC(=O)c1oc([N+](=O)[O-])c([N+](=O)[O-])c1COC1CCCSC1 + O ⇌ NC(=O)c1occ([N+](=O)[O-])c1COC1CCCSC1 + O[N+](=O)[O-]", "heat_of_reaction_kj_per_mol": 71, "delta_g_kj_per_mol": 65, "log10_k": -11.4}
{"reaction": "NC(=O)c1oc(Cl)c([N+](=O)[O-])c1COC1CCCSC1 + Cl ⇌ NC(=O)c1occ([N+](=O)[O-])c1COC1CCCSC1 + ClCl", "heat_of_reaction_kj_per_mol": 97, "delta_g_kj_per_mol": 96, "log10_k": -16.7}
{"reaction": "NC(=O)c1occ([N+](=O)[O-])c1COC1CSCC(Cl)C1 + Cl ⇌ NC(=O)c1occ([N+](=O)[O-])c1COC1CCCSC1 + ClCl", "heat_of_reaction_kj_per_mol": 131, "delta_g_kj_per_mol": 126, "log10_k": -22.1}
{"reaction": "NC(=O)c1occ([N+](=O)[O-])c1COC1CCC(Cl)SC1 + Cl ⇌ NC(=O)c1occ([N+](=O)[O-])c1COC1CCCSC1 + ClCl", "heat_of_reaction_kj_per_mol": 125, "delta_g_kj_per_mol": 117, "log10_k": -20.6}
{"reaction": "COC1CCCSC1 + Cc1c([N+](=O)[O-])coc1C(N)=O ⇌ NC(=O)c1occ([N+](=O)[O-])c1COC1CCCSC1 + C", "heat_of_reaction_kj_per_mol": -15, "delta_g_kj_per_mol": 1, "log10_k": -0.3}
{"reaction": "NC(=O)c1occ(N)c1COC1CCCSC1 + 2 O ⇌ NC(=O)c1occ([N+](=O)[O-])c1COC1CCCSC1 + 3 [H][H]", "heat_of_reaction_kj_per_mol": 472, "delta_g_kj_per_mol": 461, "log10_k": -80.8}
{"reaction": "Cc1occ([N+](=O)[O-])c1COC1CCCSC1 + NC=O ⇌ NC(=O)c1occ([N+](=O)[O-])c1COC1CCCSC1 + C", "heat_of_reaction_kj_per_mol": -28, "delta_g_kj_per_mol": -16, "log10_k": 2.8}
{"reaction": "NC(=O)c1oc([N+](=O)[O-])cc1SCn1nnc(C(F)(F)F)n1 + O ⇌ NC(=O)c1occc1SCn1nnc(C(F)(F)F)n1 + O[N+](=O)[O-]", "heat_of_reaction_kj_per_mol": 95, "delta_g_kj_per_mol": 88, "log10_k": -15.3}
{"reaction": "NC(=O)c1oc(Cl)cc1SCn1nnc(C(F)(F)F)n1 + Cl ⇌ NC(=O)c1occc1SCn1nnc(C(F)(F)F)n1 + ClCl", "heat_of_reaction_kj_per_mol": 108, "delta_g_kj_per_mol": 105, "log10_k": -18.5}
{"reaction": "Cc1occc1SCn1nnc(C(F)(F)F)n1 + NC=O ⇌ NC(=O)c1occc1SCn1nnc(C(F)(F)F)n1 + C", "heat_of_reaction_kj_per_mol": -26, "delta_g_kj_per_mol": -13, "log10_k": 2.3}
{"reaction": "NC(=O)c1occc1SC(Cl)n1nnc(C(F)(F)F)n1 + Cl ⇌ NC(=O)c1occc1SCn1nnc(C(F)(F)F)n1 + ClCl", "heat_of_reaction_kj_per_mol": 94, "delta_g_kj_per_mol": 91, "log10_k": -15.9}
{"reaction": "NC(=O)c1occc1S(=O)Cn1nnc(C(F)(F)F)n1 + O ⇌ NC(=O)c1occc1SCn1nnc(C(F)(F)F)n1 + OO", "heat_of_reaction_kj_per_mol": 202, "delta_g_kj_per_mol": 195, "log10_k": -34.2}
{"reaction": "NC(=O)c1occ([N+](=O)[O-])c1SCn1nnc(C(F)(F)F)n1 + O ⇌ NC(=O)c1occc1SCn1nnc(C(F)(F)F)n1 + O[N+](=O)[O-]", "heat_of_reaction_kj_per_mol": 91, "delta_g_kj_per_mol": 84, "log10_k": -14.6}
{"reaction": "NC(=O)c1occ(Cl)c1SCn1nnc(C(F)(F)F)n1 + Cl ⇌ NC(=O)c1occc1SCn1nnc(C(F)(F)F)n1 + ClCl", "heat_of_reaction_kj_per_mol": 105, "delta_g_kj_per_mol": 102, "log10_k": -17.9}
{"reaction": "N + O=C(O)c1occc1SCn1nnc(C(F)(F)F)n1 ⇌ NC(=O)c1occc1SCn1nnc(C(F)(F)F)n1 + O", "heat_of_reaction_kj_per_mol": -19, "delta_g_kj_per_mol": -20, "log10_k": 3.5}
{"reaction": "CC(F)(F)F + NC(=O)c1onnc1NC=O ⇌ NC(=O)c1onnc1NC(=O)C(F)(F)F + C", "heat_of_reaction_kj_per_mol": 32, "delta_g_kj_per_mol": 40, "log10_k": -6.9}
{"reaction": "CC(=O)Nc1nnoc1C(N)=O + FC(F)F ⇌ NC(=O)c1onnc1NC(=O)C(F)(F)F + C", "heat_of_reaction_kj_per_mol": 19, "delta_g_kj_per_mol": 27, "log10_k": -4.8}
{"reaction": "NC(=O)c1onnc1N + O=C(O)C(F)(F)F ⇌ NC(=O)c1onnc1NC(=O)C(F)(F)F + O", "heat_of_reaction_kj_per_mol": 2, "delta_g_kj_per_mol": 10, "log10_k": -1.8}
{"reaction": "N + O=C(O)c1onnc1NC(=O)C(F)(F)F ⇌ NC(=O)c1onnc1NC(=O)C(F)(F)F + O", "heat_of_reaction_kj_per_mol": -25, "delta_g_kj_per_mol": -26, "log10_k": 4.6}
{"reaction": "NC(=O)c1scc([N+](=O)[O-])c1Cl + O ⇌ NC(=O)c1sccc1Cl + O[N+](=O)[O-]", "heat_of_reaction_kj_per_mol": 96, "delta_g_kj_per_mol": 90, "log10_k": -15.7}
{"reaction": "NC(=O)c1sc(Cl)cc1Cl + Cl ⇌ NC(=O)c1sccc1Cl + ClCl", "heat_of_reaction_kj_per_mol": 104, "delta_g_kj_per_mol": 103, "log10_k": -18.0}
{"reaction": "NC(=O)c1scc(Cl)c1Cl + Cl ⇌ NC(=O)c1sccc1Cl + ClCl", "heat_of_reaction_kj_per_mol": 110, "delta_g_kj_per_mol": 108, "log10_k": -18.9}
{"reaction": "N + O=C(O)c1sccc1Cl ⇌ NC(=O)c1sccc1Cl + O", "heat_of_reaction_kj_per_mol": -15, "delta_g_kj_per_mol": -16, "log10_k": 2.7}
{"reaction": "Cc1sccc1Cl + NC=O ⇌ NC(=O)c1sccc1Cl + C", "heat_of_reaction_kj_per_mol": -33, "delta_g_kj_per_mol": -20, "log10_k": 3.5}
{"reaction": "NC(=O)c1sc([N+](=O)[O-])cc1Cl + O ⇌ NC(=O)c1sccc1Cl + O[N+](=O)[O-]", "heat_of_reaction_kj_per_mol": 101, "delta_g_kj_per_mol": 95, "log10_k": -16.7}